Computed conformers (isolated molecules, atoms numbered as in the SMILES, hydrogens last, machine-learned potential, ±0.004 eV)

C=CCCC(=O)CO:

conformer	shape	energy above the lowest (eV)
1	C1-C2-C3-C4 114°; C2-C3-C4-C5 67°; C3-C4-C5-O6 16°; C4-C5-C7-O8 -174°; C5-C7-O8-H18 -5°; hydrogen bond O8-H···O6 2.02 Å	0.000
2	C1-C2-C3-C4 118°; C2-C3-C4-C5 178°; C3-C4-C5-O6 -4°; C4-C5-C7-O8 179°; C5-C7-O8-H18 1°; hydrogen bond O8-H···O6 2.02 Å	0.008
3	C1-C2-C3-C4 115°; C2-C3-C4-C5 175°; C3-C4-C5-O6 -12°; C4-C5-C7-O8 176°; C5-C7-O8-H18 4°; hydrogen bond O8-H···O6 2.02 Å	0.008
4	C1-C2-C3-C4 0°; C2-C3-C4-C5 179°; C3-C4-C5-O6 0°; C4-C5-C7-O8 179°; C5-C7-O8-H18 1°; hydrogen bond O8-H···O6 2.02 Å	0.013
5	C1-C2-C3-C4 -2°; C2-C3-C4-C5 -72°; C3-C4-C5-O6 -29°; C4-C5-C7-O8 175°; C5-C7-O8-H18 4°; hydrogen bond O8-H···O6 2.02 Å	0.020

C=CCCC(=O)COC(F)(F)F:

conformer	shape	energy above the lowest (eV)
1	C1-C2-C3-C4 115°; C2-C3-C4-C5 69°; C3-C4-C5-O6 7°; C4-C5-C7-O8 -17°; C5-C7-O8-C9 168°	0.000
2	C1-C2-C3-C4 122°; C2-C3-C4-C5 -55°; C3-C4-C5-O6 116°; C4-C5-C7-O8 -27°; C5-C7-O8-C9 167°	0.005
3	C1-C2-C3-C4 117°; C2-C3-C4-C5 -65°; C3-C4-C5-O6 -87°; C4-C5-C7-O8 17°; C5-C7-O8-C9 -168°	0.020
4	C1-C2-C3-C4 -7°; C2-C3-C4-C5 -63°; C3-C4-C5-O6 124°; C4-C5-C7-O8 -34°; C5-C7-O8-C9 171°	0.027
5	C1-C2-C3-C4 6°; C2-C3-C4-C5 62°; C3-C4-C5-O6 -128°; C4-C5-C7-O8 32°; C5-C7-O8-C9 87°	0.029

C=CCCC(=O)Cc1ccc(C(F)(F)F)cc1:

conformer	shape	energy above the lowest (eV)
1	C1-C2-C3-C4 7°; C2-C3-C4-C5 75°; C3-C4-C5-O6 21°; C4-C5-C7-C8 81°; C5-C7-C8-C9 69°	0.000
2	C1-C2-C3-C4 -113°; C2-C3-C4-C5 70°; C3-C4-C5-O6 35°; C4-C5-C7-C8 75°; C5-C7-C8-C9 -115°	0.002
3	C1-C2-C3-C4 -114°; C2-C3-C4-C5 -66°; C3-C4-C5-O6 -21°; C4-C5-C7-C8 -78°; C5-C7-C8-C9 -64°	0.004
4	C1-C2-C3-C4 115°; C2-C3-C4-C5 66°; C3-C4-C5-O6 16°; C4-C5-C7-C8 76°; C5-C7-C8-C9 60°	0.005
5	C1-C2-C3-C4 115°; C2-C3-C4-C5 68°; C3-C4-C5-O6 13°; C4-C5-C7-C8 -59°; C5-C7-C8-C9 108°	0.024

CC#CCC(=O)CC(=O)O:

conformer	shape	energy above the lowest (eV)
1	C3-C4-C5-O6 -149°; C4-C5-C7-C8 51°; C5-C7-C8-O9 21°; C7-C8-O10-H18 -177°	0.000
2	C3-C4-C5-O6 150°; C4-C5-C7-C8 -51°; C5-C7-C8-O9 -22°; C7-C8-O10-H18 177°	0.001
3	C3-C4-C5-O6 148°; C4-C5-C7-C8 -52°; C5-C7-C8-O9 -19°; C7-C8-O10-H18 178°	0.001
4	C3-C4-C5-O6 -173°; C4-C5-C7-C8 56°; C5-C7-C8-O9 -151°; C7-C8-O10-H18 179°	0.021
5	C3-C4-C5-O6 -141°; C4-C5-C7-C8 159°; C5-C7-C8-O9 -161°; C7-C8-O10-H18 -7°; hydrogen bond O10-H···O6 1.76 Å	0.027

CC#CCC(=O)CC(C)C:

conformer	shape	energy above the lowest (eV)
1	C3-C4-C5-O6 144°; C4-C5-C7-C8 -167°; C5-C7-C8-C9 69°	0.000
2	C3-C4-C5-O6 144°; C4-C5-C7-C8 -166°; C5-C7-C8-C9 69°	0.001
3	C3-C4-C5-O6 142°; C4-C5-C7-C8 -57°; C5-C7-C8-C9 -60°	0.005
4	C3-C4-C5-O6 143°; C4-C5-C7-C8 -59°; C5-C7-C8-C9 177°	0.006
5	C3-C4-C5-O6 115°; C4-C5-C7-C8 166°; C5-C7-C8-C9 168°	0.006

CC#CCC(=O)CCC:

conformer	shape	energy above the lowest (eV)
1	C3-C4-C5-O6 143°; C4-C5-C7-C8 -167°; C5-C7-C8-C9 71°	0.000
2	C3-C4-C5-O6 149°; C4-C5-C7-C8 -172°; C5-C7-C8-C9 -179°	0.003
3	C3-C4-C5-O6 119°; C4-C5-C7-C8 168°; C5-C7-C8-C9 -71°	0.007
4	C3-C4-C5-O6 134°; C4-C5-C7-C8 -178°; C5-C7-C8-C9 178°	0.008
5	C3-C4-C5-O6 -140°; C4-C5-C7-C8 57°; C5-C7-C8-C9 61°	0.019